**Computed geometry (gas phase, Å, at the energy minimum)**

CSC/C=C/C(=O)CC#N, C7H9NOS

19
CSC/C=C/C(=O)CC#N C7H9NOS
S -0.2247 -2.3215 -1.6198
C -0.5224 1.1977 -0.2524
C 1.4244 -1.6002 -1.5510
H -0.3749 1.7637 -1.1637
C -0.1725 1.1706 2.3134
C 0.8443 0.1227 2.2915
N 1.6559 -0.6985 2.2304
C -1.2282 -0.8151 -1.5441
C -0.2214 1.9357 0.9838
H 1.6099 -1.1223 -0.5921
H 0.0553 1.8913 3.0944
H -2.2588 -1.1698 -1.5781
H -1.0460 -0.1931 -2.4201
H -1.1151 -0.6258 0.6294
H 1.5677 -0.8917 -2.3646
O -0.0049 3.1275 0.9783
C -0.9682 -0.0641 -0.2866
H -1.1420 0.7185 2.5245
H 2.1216 -2.4254 -1.6733

Rotational constants (GHz): 1.723, 0.659, 0.544

CSC/C=C\C(=O)CC#N, C7H9NOS

19
CSC/C=C\C(=O)CC#N C7H9NOS
H 0.3359 1.5331 -3.2009
C -1.7994 0.0760 1.9484
H 0.8187 0.4467 1.8519
N -1.3155 2.5692 2.5714
C 0.5503 -0.1481 0.9883
H -2.8317 -0.0486 1.6325
H 2.5465 -0.2828 0.4356
S 1.7240 -0.2233 -2.4873
C -1.5440 1.4670 2.3081
C 1.5346 -0.5739 0.1777
O -1.3874 -1.0266 -0.1073
H -1.6269 -0.5469 2.8284
H 0.2390 1.3692 -1.4408
C 0.2626 0.8222 -2.3815
C 1.4045 -1.3401 -1.0906
H -0.6422 0.2296 -2.4904
H 0.4324 -1.8046 -1.2069
H 2.1871 -2.0949 -1.1557
C -0.8885 -0.4233 0.8190

Rotational constants (GHz): 2.129, 0.568, 0.544

CSC/C=C/C(=O)CC(F)(F)F, C7H9F3OS

21
CSC/C=C/C(=O)CC(F)(F)F C7H9F3OS
C 0.9492 1.6990 -1.4850
H -2.6588 -0.2514 2.1825
C -1.7730 -1.6977 0.9364
H -0.9367 0.7349 -0.9430
S 1.5090 0.4348 -2.6580
H 1.1439 1.4006 1.2200
C -1.9772 -0.2573 1.3364
F -1.2243 -2.4152 1.9161
H -2.4398 0.2520 0.4944
C 2.3507 -0.6760 -1.5191
F -0.9773 -1.8171 -0.1359
C 0.2226 1.0187 0.7969
H 3.1652 -0.1624 -1.0121
C -0.6842 0.4129 1.7858
C -0.0224 1.1265 -0.5148
H 0.4804 2.4643 -2.1034
F -2.9414 -2.2685 0.6236
H 2.7607 -1.4822 -2.1222
H 1.8067 2.1386 -0.9765
H 1.6589 -1.0929 -0.7911
O -0.4118 0.4383 2.9690

Rotational constants (GHz): 1.200, 0.445, 0.381